Bonds broken and formed, calculated (gas phase, 298.15 K, bond dissociation enthalpies in kcal/mol, ±0.4 kcal/mol):

CC=CB(O)O + methane (C) → ethane (CC) + C=CB(O)O
Broken: C-C in CC=CB(O)O 99.6, C-H in methane (C) 104.7
Formed: C-C in ethane (CC) 90.0, C-H in C=CB(O)O 108.0
ΔH = 204.3 - 198.0 = 6.3 kcal/mol

CC=CC=O + methane (C) → CC(C)=CC=O + hydrogen ([H][H])
Broken: C-H in CC=CC=O 108.6, C-H in methane (C) 104.7
Formed: C-C in CC(C)=CC=O 98.4, H-H in hydrogen ([H][H]) 104.1
ΔH = 213.3 - 202.5 = 10.8 kcal/mol